Conformers, calculated (gas phase, atoms numbered as in the SMILES, hydrogens last, ±0.1 kcal/mol)

**O=[N+]([O-])[P@@H]CC1CC1**

conformer: shape, ΔE (kcal/mol)
- 1: O1-N2-P4-C5 43°; N2-P4-C5-C6 52°; P4-C5-C6-C7 81°, 0.00
- 2: O1-N2-P4-C5 -131°; N2-P4-C5-C6 60°; P4-C5-C6-C7 -90°, 0.28
- 3: O1-N2-P4-C5 30°; N2-P4-C5-C6 -86°; P4-C5-C6-C7 -77°, 0.79
- 4: O1-N2-P4-C5 -147°; N2-P4-C5-C6 167°; P4-C5-C6-C7 -83°, 0.91
- 5: O1-N2-P4-C5 -146°; N2-P4-C5-C6 164°; P4-C5-C6-C7 147°, 0.92

**CC(=O)CCOC(=S)C[SiH3]**

- 1: C1-C2-C4-C5 165°; C2-C4-C5-O6 -70°; C4-C5-O6-C7 173°; C5-O6-C7-S8 3°; O6-C7-C9-Si10 82°, 0.00
- 2: C1-C2-C4-C5 163°; C2-C4-C5-O6 -71°; C4-C5-O6-C7 -84°; C5-O6-C7-S8 1°; O6-C7-C9-Si10 88°, 0.31
- 3: C1-C2-C4-C5 -125°; C2-C4-C5-O6 63°; C4-C5-O6-C7 -176°; C5-O6-C7-S8 -2°; O6-C7-C9-Si10 -83°, 0.38
- 4: C1-C2-C4-C5 -178°; C2-C4-C5-O6 180°; C4-C5-O6-C7 -176°; C5-O6-C7-S8 0°; O6-C7-C9-Si10 -87°, 0.58
- 5: C1-C2-C4-C5 43°; C2-C4-C5-O6 57°; C4-C5-O6-C7 -180°; C5-O6-C7-S8 1°; O6-C7-C9-Si10 88°, 0.78

**CC(C)(CC(=O)O)c1nn[nH]n1**

- 1: C1-C2-C4-C5 64°; C2-C4-C5-O6 6°; C4-C5-O7-H21 -178°; C1-C2-C8-N9 -164°, 0.00
- 2: C1-C2-C4-C5 63°; C2-C4-C5-O6 -1°; C4-C5-O7-H21 -180°; C1-C2-C8-N9 35°, 0.54
- 3: C1-C2-C4-C5 -68°; C2-C4-C5-O6 73°; C4-C5-O7-H21 179°; C1-C2-C8-N9 -71°, 1.52
- 4: C1-C2-C4-C5 -63°; C2-C4-C5-O6 79°; C4-C5-O7-H21 180°; C1-C2-C8-N9 -134°, 1.83